Calculated conformers (gas phase, atoms numbered as in the SMILES, hydrogens last, from a machine-learned potential, ±0.4 kJ/mol)

Nc1ccc(NC(=S)Nc2ccccc2)cc1:

conformer	shape	energy above the lowest (kJ/mol)
1	H18-N1-C2-C3 -25°; C4-C5-N6-C7 -114°; C5-N6-C7-S8 179°; N6-C7-N9-C10 178°; C7-N9-C10-C11 -143°	0.00
2	H18-N1-C2-C3 158°; C4-C5-N6-C7 -70°; C5-N6-C7-S8 -173°; N6-C7-N9-C10 -180°; C7-N9-C10-C11 -29°	0.51
3	H18-N1-C2-C3 -158°; C4-C5-N6-C7 -150°; C5-N6-C7-S8 -154°; N6-C7-N9-C10 29°; C7-N9-C10-C11 -156°	1.61
4	H18-N1-C2-C3 156°; C4-C5-N6-C7 135°; C5-N6-C7-S8 0°; N6-C7-N9-C10 1°; C7-N9-C10-C11 -54°	3.42

N[C@H]([C@H]1[C@H]2SC[C@H](C=O)[C@H]2[C@]1(O)CO)[C@H](Cc1ncno1)NO:

conformer	shape	energy above the lowest (kJ/mol)
1	H24-N1-C2-C3 43°; N1-C2-C3-C4 61°; C6-C7-C8-O9 -144°; C10-C11-O12-H34 162°; C10-C11-C13-O14 -55°; hydrogen bond N22-H···N18 2.16 Å	0.00
2	H24-N1-C2-C3 -171°; N1-C2-C3-C4 66°; C6-C7-C8-O9 -124°; C10-C11-O12-H34 -158°; C10-C11-C13-O14 176°; hydrogen bond O12-H···O14 2.14 Å; hydrogen bond O14-H···N18 1.92 Å	13.42
3	H24-N1-C2-C3 -166°; N1-C2-C3-C4 -62°; C6-C7-C8-O9 -1°; C10-C11-O12-H34 78°; C10-C11-C13-O14 -47°; hydrogen bond O12-H···N1 1.86 Å	15.71
4	H24-N1-C2-C3 74°; N1-C2-C3-C4 -68°; C6-C7-C8-O9 -123°; C10-C11-O12-H34 92°; C10-C11-C13-O14 -49°; hydrogen bond O12-H···N1 1.80 Å; hydrogen bond N22-H···N18 2.24 Å	17.51

N[C@H]([C@@H]1[C@H]2SC[C@@H](C=O)[C@H]2[C@]1(O)CO)[C@@H](Cc1ncno1)NO:

conformer	shape	energy above the lowest (kJ/mol)
1	H24-N1-C2-C3 62°; N1-C2-C3-C4 167°; C6-C7-C8-O9 -176°; C10-C11-O12-H34 -153°; C10-C11-C13-O14 175°; hydrogen bond O12-H···O14 2.11 Å; hydrogen bond O14-H···N1 1.89 Å	0.00
2	H24-N1-C2-C3 57°; N1-C2-C3-C4 179°; C6-C7-C8-O9 104°; C10-C11-O12-H34 -59°; C10-C11-C13-O14 178°; hydrogen bond N1-H···O14 2.09 Å; hydrogen bond O12-H···O9 1.89 Å; hydrogen bond O14-H···O12 2.21 Å	14.80
3	H24-N1-C2-C3 -30°; N1-C2-C3-C4 179°; C6-C7-C8-O9 159°; C10-C11-O12-H34 -96°; C10-C11-C13-O14 80°; hydrogen bond N1-H···N18 2.20 Å; hydrogen bond O12-H···O14 2.14 Å; hydrogen bond O14-H···O9 2.16 Å; hydrogen bond O23-H···N1 2.01 Å	15.69
4	H24-N1-C2-C3 -176°; N1-C2-C3-C4 178°; C6-C7-C8-O9 177°; C10-C11-O12-H34 -163°; C10-C11-C13-O14 176°; hydrogen bond N1-H···O14 2.08 Å; hydrogen bond O12-H···O14 2.15 Å; hydrogen bond N22-H···N18 2.30 Å	22.18
5	H24-N1-C2-C3 -56°; N1-C2-C3-C4 75°; C6-C7-C8-O9 -10°; C10-C11-O12-H34 -141°; C10-C11-C13-O14 -174°; hydrogen bond O14-H···N1 1.89 Å; hydrogen bond O23-H···O12 1.91 Å	30.18

C#CCOC(=O)[C@H](O)C1CC1:

conformer	shape	energy above the lowest (kJ/mol)
1	C2-C3-O4-C5 179°; C3-O4-C5-O6 1°; O4-C5-C7-O8 -175°; C5-C7-O8-H16 -4°; C5-C7-C9-C10 79°; hydrogen bond O8-H···O6 2.05 Å	0.00
2	C2-C3-O4-C5 -81°; C3-O4-C5-O6 -1°; O4-C5-C7-O8 -175°; C5-C7-O8-H16 -4°; C5-C7-C9-C10 80°; hydrogen bond O8-H···O6 2.04 Å	0.58
3	C2-C3-O4-C5 179°; C3-O4-C5-O6 2°; O4-C5-C7-O8 -166°; C5-C7-O8-H16 -14°; C5-C7-C9-C10 -87°; hydrogen bond O8-H···O6 2.09 Å	3.80
4	C2-C3-O4-C5 175°; C3-O4-C5-O6 1°; O4-C5-C7-O8 -150°; C5-C7-O8-H16 -42°; C5-C7-C9-C10 -32°	8.33

FC(F)(F)c1ccc(CCBr)cc1:

conformer	shape	energy above the lowest (kJ/mol)
1	F1-C2-C5-C6 -151°; C7-C8-C9-C10 -89°; C8-C9-C10-Br11 180°	0.00
2	F1-C2-C5-C6 150°; C7-C8-C9-C10 -100°; C8-C9-C10-Br11 67°	0.93

COC(=O)N1C[C@H]1C(C)=O:

conformer	shape	energy above the lowest (kJ/mol)
1	C1-O2-C3-O4 -6°; O2-C3-N5-C6 -140°; C6-C7-C8-C9 -141°	0.00
2	C1-O2-C3-O4 -1°; O2-C3-N5-C6 140°; C6-C7-C8-C9 54°	1.28
3	C1-O2-C3-O4 2°; O2-C3-N5-C6 -68°; C6-C7-C8-C9 -171°	7.71
4	C1-O2-C3-O4 1°; O2-C3-N5-C6 -137°; C6-C7-C8-C9 22°	8.42
5	C1-O2-C3-O4 176°; O2-C3-N5-C6 -87°; C6-C7-C8-C9 -168°	25.44

19
COC(=O)N1C[C@H]1C(C)=O conformer 1, 0.00 kJ/mol
C 2.613 -1.305 -0.443
O 1.549 -0.804 0.372
C 1.455 0.530 0.367
O 2.229 1.282 -0.159
N 0.387 0.932 1.178
C -0.459 2.007 0.748
C -0.988 0.601 0.839
C -1.274 -0.075 -0.470
C -2.507 -0.931 -0.512
O -0.545 0.081 -1.423
H 2.462 -1.000 -1.476
H 2.566 -2.383 -0.350
H 3.569 -0.929 -0.090
H -0.733 2.721 1.510
H -0.292 2.384 -0.253
H -1.606 0.317 1.679
H -3.372 -0.359 -0.175
H -2.668 -1.300 -1.519
H -2.385 -1.768 0.177

19
COC(=O)N1C[C@H]1C(C)=O conformer 2, 1.28 kJ/mol
C -2.339 1.244 -1.973
O -1.275 0.929 -1.067
C -0.737 -0.280 -1.259
O -1.092 -1.071 -2.092
N 0.340 -0.462 -0.389
C 0.506 -1.754 0.230
C 0.075 -0.568 1.041
C 1.019 0.119 1.979
C 2.334 0.591 1.429
O 0.692 0.274 3.134
H -3.147 0.524 -1.872
H -2.671 2.236 -1.693
H -1.975 1.234 -2.997
H 1.526 -2.105 0.297
H -0.244 -2.503 0.022
H -0.957 -0.555 1.366
H 2.821 -0.184 0.838
H 2.153 1.429 0.756
H 2.972 0.902 2.249

19
COC(=O)N1C[C@H]1C(C)=O conformer 3, 7.71 kJ/mol
C 0.280 -0.642 -3.550
O 0.373 -1.059 -2.183
C 0.244 -0.063 -1.301
O 0.033 1.088 -1.587
N 0.458 -0.539 -0.008
C -0.488 -1.463 0.590
C -0.433 -0.040 1.032
C 0.259 0.308 2.323
C 0.081 1.719 2.803
O 0.926 -0.515 2.906
H 1.058 0.081 -3.776
H 0.412 -1.544 -4.136
H -0.691 -0.195 -3.744
H -1.335 -1.763 -0.011
H -0.043 -2.209 1.230
H -1.211 0.633 0.694
H -0.978 1.916 2.978
H 0.645 1.879 3.716
H 0.411 2.409 2.026

19
COC(=O)N1C[C@H]1C(C)=O conformer 4, 8.42 kJ/mol
C -1.994 1.534 1.170
O -1.455 0.796 0.067
C -0.256 1.226 -0.341
O 0.357 2.139 0.151
N 0.151 0.513 -1.462
C 1.501 0.044 -1.598
C 0.362 -0.929 -1.463
C 0.205 -1.738 -0.210
C 0.829 -1.272 1.082
O -0.382 -2.796 -0.275
H -2.954 1.078 1.379
H -1.336 1.459 2.032
H -2.113 2.579 0.900
H 2.157 0.175 -0.748
H 1.947 0.188 -2.570
H -0.015 -1.437 -2.339
H 1.819 -1.724 1.156
H 0.226 -1.640 1.907
H 0.951 -0.194 1.161